Calculated positions (Å) and forces (eV/Å, ±0.009), a distorted molecule. Atoms in the order of the SMILES, hydrogens last

O=C1[C@H](B(O)O)CC[C@H]1B(O)O

Energy above the relaxed shape: 3.774 eV

{"atoms": ["O", "C", "C", "B", "O", "O", "C", "C", "C", "B", "O", "O", "H", "H", "H", "H", "H", "H", "H", "H", "H", "H"],
 "positions": [[1.618, -1.003, 1.121], [0.81, -0.457, 0.481], [-0.203, 0.567, 1.152], [-1.253, 0.025, 2.109], [-2.464, 0.338, 2.126], [-0.732, -0.927, 2.963], [-0.889, 1.383, -0.412], [-0.807, 0.1, -1.211], [0.479, -0.696, -1.064], [1.757, -0.099, -1.748], [1.804, 0.456, -2.923], [3.013, -0.552, -1.213], [0.369, 1.249, 1.571], [-2.974, -0.08, 2.734], [0.108, -1.194, 2.903], [-0.216, 2.158, -0.543], [-1.811, 1.676, -0.015], [-1.647, -0.642, -1.015], [-0.96, 0.306, -2.18], [0.423, -1.741, -1.092], [0.913, 0.522, -3.155], [2.921, -0.78, -0.378]],
 "forces": [[2.92, -1.87, 1.769], [-4.862, 2.07, -1.287], [-1.645, -1.044, -6.683], [6.012, -2.898, 0.458], [-3.232, 3.318, -2.517], [-5.916, 1.26, 1.137], [1.57, -4.393, 4.437], [-1.336, -1.863, 1.393], [0.64, 3.413, 3.359], [3.402, -3.714, 2.221], [1.295, 1.228, -1.151], [-1.195, 3.176, -6.857], [2.782, 3.338, 2.291], [-2.332, -1.84, 2.76], [4.845, -1.163, -0.683], [1.179, 1.303, -0.936], [-1.532, 0.501, -0.206], [0.634, 1.293, 0.366], [-0.558, 0.795, -3.887], [-0.165, -1.498, -0.673], [-2.03, 0.576, -1.373], [-0.475, -1.987, 6.063]]}